## Acidities, calculated (isolated molecules, 298.15 K, from a machine-learned potential, ±0.5 kcal/mol)

### CC(N)C1CCC1

ion formed: atom; deprotonation enthalpy (kcal/mol)
- CC([NH-])C1CCC1: N; 393.3

### NC(=O)NC(N)=S

- [NH-]C(=S)NC(N)=O: N; 332.9
- [NH-]C(=O)NC(N)=S: N; 337.1
- NC(=O)[N-]C(N)=S: N; 339.2

### NCc1cc(N)on1

- [NH-]c1cc(CN)no1: N; 350.8
- [NH-]Cc1cc(N)on1: N; 389.2

### COC(=O)CNCO

- COC(=O)[CH-]NCO: C; 358.3
- COC(=O)CNC[O-]: O; 366.9
- COC(=O)C[N-]CO: N; 375.1

### COC=CCCO

- COC=CCC[O-]: O; 374.8

### OB(O)C1C=CCC=C1

- [O-]B(O)C1C=CCC=C1: O; 354.5

### NS(=O)(=O)C1CCS1

- [NH-]S(=O)(=O)C1CCS1: N; 341.3
- NS(=O)(=O)[C-]1CCS1: C; 365.2

### CP(C)CS(N)(=O)=O

- CP(C)CS([NH-])(=O)=O: N; 342.8
- CP(C)[CH-]S(N)(=O)=O: C; 354.8

### C#CN1CCC(C)C1

- [C-]#CN1CCC(C)C1: C; 382.4

### NC1=CC2C=CCC1C2

- [NH-]C1=CC2C=CCC1C2: N; 372.8